Bond strengths (calculated, gas phase, 298.15 K, some bonds left out, from a machine-learned potential, ±2 kJ/mol)

**C=CC=C(COC)C(=O)C=O**

bond: radicals formed | bond dissociation enthalpy (kJ/mol)
- C-O: [CH2]C(=CC=C)C(=O)C=O + C[O] | 288.2
- C-C: C=CC=C([C]=O)COC + [CH]=O | 293.5
- C-H: C=CC=C([CH]OC)C(=O)C=O + [H] | 320.6
- C-O: C=CC=C(C[O])C(=O)C=O + [CH3] | 351.6
- C-H: C=CC=C(COC)C(=O)[C]=O + [H] | 355.6
- C-C: C=CC=[C]COC + O=[C]C=O | 393.6
- C-H: C=[C]C=C(COC)C(=O)C=O + [H] | 399.3
- C-H: [CH2]OCC(=CC=C)C(=O)C=O + [H] | 404.4
- C-C: C=CC=[C]C(=O)C=O + [CH2]OC | 404.8
- C-H: C=C[C]=C(COC)C(=O)C=O + [H] | 426.4
- C-H: [CH]=CC=C(COC)C(=O)C=O + [H] | 469.0
- C-C: [CH]=C + [CH]=C(COC)C(=O)C=O | 486.3

**[N-]=[N+]=CCC(O)CO**

- C-C: [CH2]C=[N+]=[N-] + O[CH]CO | 287.6
- C-H: [N-]=[N+]=C[CH]C(O)CO + [H] | 316.4
- C-C: [N-]=[N+]=CC[CH]O + [CH2]O | 356.5
- C-C: [CH]=[N+]=[N-] + [CH2]C(O)CO | 364.3
- C-H: [N-]=[N+]=CC[C](O)CO + [H] | 397.5
- C-H: [N-]=[N+]=CCC(O)[CH]O + [H] | 399.2
- C-H: [N-]=[N+]=[C]CC(O)CO + [H] | 402.1
- C-O: [CH2]C(O)CC=[N+]=[N-] + [OH] | 404.3
- C-O: [N-]=[N+]=CC[CH]CO + [OH] | 411.8
- O-H: [N-]=[N+]=CCC(O)C[O] + [H] | 441.4
- O-H: [N-]=[N+]=CCC([O])CO + [H] | 449.6

**CCCNC(=O)CC(C)(C)C**

- C-C: [CH2]C + [CH2]NC(=O)CC(C)(C)C | 347.1
- C-C: [CH2]C(=O)NCCC + C[C](C)C | 349.6
- C-C: CCCNC(=O)C[C](C)C + [CH3] | 363.7
- C-C: CCCN[C]=O + [CH2]C(C)(C)C | 368.7
- C-C: [CH3] + [CH2]CNC(=O)CC(C)(C)C | 379.0
- C-H: CC[CH]NC(=O)CC(C)(C)C + [H] | 391.5
- C-H: CCCNC(=O)[CH]C(C)(C)C + [H] | 399.4
- C-N: CCC[NH] + CC(C)(C)C[C]=O | 402.7
- C-N: [CH2]CC + CC(C)(C)CC([NH])=O | 403.7
- C-H: C[CH]CNC(=O)CC(C)(C)C + [H] | 416.8
- C-H: [CH2]CCNC(=O)CC(C)(C)C + [H] | 424.4
- C-H: [CH2]C(C)(C)CC(=O)NCCC + [H] | 428.7
- N-H: CCC[N]C(=O)CC(C)(C)C + [H] | 449.8

**COc1ccc(C[SiH2]B(O)O)cc1**

- C-O: [CH3] + [O]c1ccc(C[SiH2]B(O)O)cc1 | 261.5
- C-Si: [CH2]c1ccc(OC)cc1 + OB(O)[SiH2] | 299.5
- C-H: COc1ccc([CH][SiH2]B(O)O)cc1 + [H] | 362.4
- Si-H: COc1ccc(C[SiH]B(O)O)cc1 + [H] | 365.0
- B-Si: COc1ccc(C[SiH2])cc1 + O[B]O | 365.8
- C-H: [CH2]Oc1ccc(C[SiH2]B(O)O)cc1 + [H] | 407.2
- C-O: C[O] + OB(O)[SiH2]Cc1cc[c]cc1 | 420.7
- C-C: COc1cc[c]cc1 + [CH2][SiH2]B(O)O | 428.3
- C-H: COc1[c]cc(C[SiH2]B(O)O)cc1 + [H] | 464.8
- C-H: COc1c[c]c(C[SiH2]B(O)O)cc1 + [H] | 470.3
- B-O: COc1ccc(C[SiH2][B]O)cc1 + [OH] | 605.7

**OCC=COO**

- O-O: [O]C=CCO + [OH] | 85.0
- C-O: [OH] + [CH2]C=COO | 330.4
- C-H: O[CH]C=COO + [H] | 340.6
- C-O: [CH]=CCO + [O]O | 346.2
- O-H: [O]OC=CCO + [H] | 364.9
- C-C: [CH2]O + [CH]=COO | 418.6
- O-H: [O]CC=COO + [H] | 443.3
- C-H: OC[C]=COO + [H] | 464.2

**N#Cc1cc(C#C[N+](=O)[O-])nc([N+](=O)[O-])c1CN**

- C-N: [CH2]c1c(C#N)cc(C#C[N+](=O)[O-])nc1[N+](=O)[O-] + [NH2] | 305.0
- C-H: N#Cc1cc(C#C[N+](=O)[O-])nc([N+](=O)[O-])c1[CH]N + [H] | 306.8
- C-C: N#Cc1[c]c([N+](=O)[O-])nc(C#C[N+](=O)[O-])c1 + [CH2]N | 424.4
- N-H: N#Cc1cc(C#C[N+](=O)[O-])nc([N+](=O)[O-])c1C[NH] + [H] | 425.3
- C-H: N#Cc1[c]c(C#C[N+](=O)[O-])nc([N+](=O)[O-])c1CN + [H] | 488.7
- C-C: [C]#N + NCc1[c]cc(C#C[N+](=O)[O-])nc1[N+](=O)[O-] | 541.7
- C-C: N#Cc1c[c]nc([N+](=O)[O-])c1CN + [C]#C[N+](=O)[O-] | 567.2

**COOC=CCCN**

- O-O: C[O] + NCCC=C[O] | 54.0
- C-C: [CH2]C=COOC + [CH2]N | 281.6
- C-O: [CH3] + NCCC=CO[O] | 283.6
- C-O: CO[O] + [CH]=CCCN | 339.9
- C-H: COOC=C[CH]CN + [H] | 359.8
- C-N: [CH2]CC=COOC + [NH2] | 361.8
- C-H: COOC=CC[CH]N + [H] | 384.4
- N-H: COOC=CCC[NH] + [H] | 420.0
- C-C: [CH]=COOC + [CH2]CN | 433.5
- C-H: COOC=[C]CCN + [H] | 462.9

**CC(=O)NC=CCO**

- C-O: [CH2]C=CNC(C)=O + [OH] | 328.5
- C-H: CC(=O)NC=C[CH]O + [H] | 330.0
- C-N: C[C]=O + [NH]C=CCO | 350.9
- C-C: [CH3] + O=[C]NC=CCO | 374.1
- N-H: CC(=O)[N]C=CCO + [H] | 403.3
- C-H: [CH2]C(=O)NC=CCO + [H] | 412.0
- C-C: [CH]=CNC(C)=O + [CH2]O | 419.6
- O-H: CC(=O)NC=CC[O] + [H] | 435.4
- C-H: CC(=O)N[C]=CCO + [H] | 464.7
- C-N: CC([NH])=O + [CH]=CCO | 467.6
- C-H: CC(=O)NC=[C]CO + [H] | 470.4